Deprotonation enthalpies (computed, isolated molecules, 298.15 K, from a machine-learned potential, ±0.5 kcal/mol)

C#CN1CCC(OC)CC1=O:

ion formed: atom, deprotonation enthalpy (kcal/mol)
- C#CN1CCC(OC)[CH-]C1=O: C, 361.1
- [C-]#CN1CCC(OC)CC1=O: C, 373.4

C#Cc1ncc(C(C)c2nncn2Cc2cscn2)o1:

- [C-]#Cc1ncc(C(C)c2nncn2Cc2cscn2)o1: C, 351.2

C#Cc1ccc(C(N)=O)cn1:

- C#Cc1ccc(C([NH-])=O)cn1: N, 346.4
- [C-]#Cc1ccc(C(N)=O)cn1: C, 362.6

CC(=O)C(C)CCl:

- [CH2-]C(=O)C(C)CCl: C, 358.9

O=C(C[N+](=O)[O-])NCO:

- O=C([CH-][N+](=O)[O-])NCO: C, 326.8
- O=C(C[N+](=O)[O-])[N-]CO: N, 339.1
- O=C(C[N+](=O)[O-])NC[O-]: O, 351.5

C#CCC=Cc1cccc(N)c1:

- C#CCC=Cc1cccc([NH-])c1: N, 363.7
- [C-]#CCC=Cc1cccc(N)c1: C, 375.3

NNc1nsc(F)n1:

- N[N-]c1nsc(F)n1: N, 350.7
- [NH-]Nc1nsc(F)n1: N, 373.1

N#CCN1C=CC=CC1:

- N#C[CH-]N1C=CC=CC1: C, 362.1

O=C1NCC1O:

- O=C1[N-]CC1O: N, 353.6
- O=C1NCC1[O-]: O, 361.6
- O=C1NC[C-]1O: C, 376.0